**Calculated conformers (isolated molecules, atoms numbered as in the SMILES, hydrogens last, machine-learned potential, ±0.4 kJ/mol)**

OB(O)c1ccc(OC(F)(F)F)cc1:

| conformer | shape | relative energy (kJ/mol) |
| --- | --- | --- |
| 1 | H15-O1-B2-O3 -1°; O1-B2-O3-H16 177°; O1-B2-C4-C5 173°; C6-C7-O8-C9 4°; C7-O8-C9-F10 59° | 0.00 |
| 2 | H15-O1-B2-O3 -178°; O1-B2-O3-H16 1°; O1-B2-C4-C5 -172°; C6-C7-O8-C9 9°; C7-O8-C9-F10 -65° | 0.18 |
| 3 | H15-O1-B2-O3 0°; O1-B2-O3-H16 0°; O1-B2-C4-C5 179°; C6-C7-O8-C9 -175°; C7-O8-C9-F10 58° | 6.58 |
| 4 | H15-O1-B2-O3 174°; O1-B2-O3-H16 174°; O1-B2-C4-C5 148°; C6-C7-O8-C9 91°; C7-O8-C9-F10 -60° | 11.84 |

COC(=O)n1nnc(NC(=O)c2snnc2O)n1:

| conformer | shape | relative energy (kJ/mol) |
| --- | --- | --- |
| 1 | C1-O2-C3-O4 0°; O2-C3-N5-N6 -180°; N7-C8-N9-C10 -180°; C8-N9-C10-O11 0°; N9-C10-C12-S13 0°; hydrogen bond O17-H···O11 1.82 Å | 0.00 |
| 2 | C1-O2-C3-O4 0°; O2-C3-N5-N6 -2°; N7-C8-N9-C10 -179°; C8-N9-C10-O11 0°; N9-C10-C12-S13 0°; hydrogen bond O17-H···O11 1.82 Å | 0.75 |
| 3 | C1-O2-C3-O4 0°; O2-C3-N5-N6 180°; N7-C8-N9-C10 180°; C8-N9-C10-O11 0°; N9-C10-C12-S13 179° | 2.38 |
| 4 | C1-O2-C3-O4 0°; O2-C3-N5-N6 0°; N7-C8-N9-C10 180°; C8-N9-C10-O11 0°; N9-C10-C12-S13 180° | 3.54 |
| 5 | C1-O2-C3-O4 0°; O2-C3-N5-N6 0°; N7-C8-N9-C10 -1°; C8-N9-C10-O11 0°; N9-C10-C12-S13 0°; hydrogen bond O17-H···O11 1.82 Å | 5.75 |

O=C(SCCO)c1cnns1:

| conformer | shape | relative energy (kJ/mol) |
| --- | --- | --- |
| 1 | O1-C2-S3-C4 0°; C2-S3-C4-C5 -87°; S3-C4-C5-O6 56°; C4-C5-O6-H16 42°; O1-C2-C7-C8 177°; hydrogen bond O6-H···O1 2.16 Å | 0.00 |
| 2 | O1-C2-S3-C4 0°; C2-S3-C4-C5 -82°; S3-C4-C5-O6 -63°; C4-C5-O6-H16 69°; O1-C2-C7-C8 -177° | 0.22 |
| 3 | O1-C2-S3-C4 1°; C2-S3-C4-C5 82°; S3-C4-C5-O6 63°; C4-C5-O6-H16 -69°; O1-C2-C7-C8 -2° | 1.37 |
| 4 | O1-C2-S3-C4 -1°; C2-S3-C4-C5 -80°; S3-C4-C5-O6 180°; C4-C5-O6-H16 -75°; O1-C2-C7-C8 -178° | 2.46 |
| 5 | O1-C2-S3-C4 -1°; C2-S3-C4-C5 82°; S3-C4-C5-O6 176°; C4-C5-O6-H16 171°; O1-C2-C7-C8 176° | 4.74 |

17
O=C(SCCO)c1cnns1 conformer 1, 0.00 kJ/mol
O -1.352 -0.199 -0.808
C -0.466 -0.641 -0.105
S 0.390 0.289 1.120
C -0.445 1.876 0.924
C 0.173 2.763 -0.144
O 0.246 2.150 -1.410
C -0.031 -2.047 -0.207
C 0.972 -2.721 0.445
N 1.089 -4.028 0.089
N 0.229 -4.395 -0.803
S -0.779 -3.142 -1.261
H -1.489 1.660 0.702
H -0.391 2.362 1.897
H 1.195 3.024 0.128
H -0.412 3.688 -0.185
H -0.574 1.671 -1.563
H 1.645 -2.313 1.182

17
O=C(SCCO)c1cnns1 conformer 2, 0.22 kJ/mol
O -0.926 0.362 1.436
C 0.140 0.176 0.896
S 0.486 0.624 -0.780
C -1.124 1.319 -1.217
C -2.132 0.246 -1.590
O -1.738 -0.484 -2.735
C 1.277 -0.449 1.601
C 2.561 -0.692 1.179
N 3.350 -1.295 2.108
N 2.739 -1.530 3.223
S 1.148 -1.015 3.191
H -0.932 1.970 -2.068
H -1.470 1.909 -0.371
H -2.309 -0.410 -0.736
H -3.073 0.729 -1.849
H -0.971 -1.011 -2.500
H 2.976 -0.451 0.213

17
O=C(SCCO)c1cnns1 conformer 3, 1.37 kJ/mol
O -0.802 0.567 1.162
C -0.097 -0.310 0.720
S -0.209 -0.929 -0.932
C -1.542 0.129 -1.540
C -1.039 1.497 -1.965
O -0.137 1.423 -3.049
C 0.944 -0.962 1.546
C 1.236 -0.634 2.848
N 2.237 -1.369 3.397
N 2.737 -2.247 2.596
S 1.987 -2.217 1.092
H -1.963 -0.402 -2.392
H -2.285 0.208 -0.749
H -0.599 2.013 -1.109
H -1.886 2.085 -2.316
H 0.674 1.016 -2.733
H 0.744 0.131 3.425

17
O=C(SCCO)c1cnns1 conformer 4, 2.46 kJ/mol
O 0.350 0.700 1.329
C 0.637 -0.176 0.545
S 0.271 -0.109 -1.182
C -0.559 1.491 -1.218
C -2.006 1.386 -0.760
O -2.635 2.653 -0.786
C 1.337 -1.405 0.968
C 1.774 -2.479 0.232
N 2.389 -3.445 0.966
N 2.447 -3.171 2.228
S 1.743 -1.697 2.586
H -0.504 1.839 -2.247
H 0.004 2.168 -0.578
H -2.046 0.941 0.235
H -2.565 0.750 -1.443
H -2.311 3.165 -0.043
H 1.674 -2.611 -0.833

COCC[C@H](CCc1ccccc1)OC(C)=O:

| conformer | shape | relative energy (kJ/mol) |
| --- | --- | --- |
| 1 | C1-O2-C3-C4 178°; O2-C3-C4-C5 -79°; C3-C4-C5-C6 58°; C4-C5-C6-C7 60°; C5-C6-C7-C8 52° | 0.00 |
| 2 | C1-O2-C3-C4 -68°; O2-C3-C4-C5 -68°; C3-C4-C5-C6 -179°; C4-C5-C6-C7 173°; C5-C6-C7-C8 -69° | 0.78 |
| 3 | C1-O2-C3-C4 -67°; O2-C3-C4-C5 -49°; C3-C4-C5-C6 -59°; C4-C5-C6-C7 -55°; C5-C6-C7-C8 -178° | 2.00 |
| 4 | C1-O2-C3-C4 -179°; O2-C3-C4-C5 -172°; C3-C4-C5-C6 -67°; C4-C5-C6-C7 179°; C5-C6-C7-C8 -180° | 3.14 |
| 5 | C1-O2-C3-C4 72°; O2-C3-C4-C5 63°; C3-C4-C5-C6 -81°; C4-C5-C6-C7 177°; C5-C6-C7-C8 -178° | 3.64 |

C[C@H](O/N=C/[C@H]1CC[C@](N)(C#N)C1)c1nnc[nH]1:

| conformer | shape | relative energy (kJ/mol) |
| --- | --- | --- |
| 1 | C1-C2-O3-N4 -63°; C2-O3-N4-C5 172°; N4-C5-C6-C7 121°; C8-C9-N10-H29 -64°; C1-C2-C14-N15 -106° | 0.00 |
| 2 | C1-C2-O3-N4 167°; C2-O3-N4-C5 -173°; N4-C5-C6-C7 -133°; C8-C9-N10-H29 -69°; C1-C2-C14-N15 -12°; hydrogen bond N18-H···N4 2.29 Å | 2.47 |
| 3 | C1-C2-O3-N4 168°; C2-O3-N4-C5 -173°; N4-C5-C6-C7 -129°; C8-C9-N10-H29 173°; C1-C2-C14-N15 -12°; hydrogen bond N18-H···N4 2.27 Å | 2.63 |
| 4 | C1-C2-O3-N4 -62°; C2-O3-N4-C5 175°; N4-C5-C6-C7 6°; C8-C9-N10-H29 180°; C1-C2-C14-N15 -105° | 7.18 |

C[C@H](O/N=C/[C@@H]1CC[C@](N)(C#N)C1)c1nnc[nH]1:

| conformer | shape | relative energy (kJ/mol) |
| --- | --- | --- |
| 1 | C1-C2-O3-N4 165°; C2-O3-N4-C5 174°; N4-C5-C6-C7 103°; C8-C9-N10-H29 -67°; C1-C2-C14-N15 26°; hydrogen bond N18-H···N12 2.10 Å | 0.00 |
| 2 | C1-C2-O3-N4 -67°; C2-O3-N4-C5 174°; N4-C5-C6-C7 -12°; C8-C9-N10-H29 -62°; C1-C2-C14-N15 -31°; hydrogen bond N18-H···N12 2.15 Å | 7.70 |
| 3 | C1-C2-O3-N4 168°; C2-O3-N4-C5 -175°; N4-C5-C6-C7 -121°; C8-C9-N10-H29 177°; C1-C2-C14-N15 -7° | 14.94 |
| 4 | C1-C2-O3-N4 168°; C2-O3-N4-C5 -177°; N4-C5-C6-C7 -5°; C8-C9-N10-H29 178°; C1-C2-C14-N15 -10°; hydrogen bond N18-H···N4 2.29 Å | 17.56 |
| 5 | C1-C2-O3-N4 -61°; C2-O3-N4-C5 -180°; N4-C5-C6-C7 53°; C8-C9-N10-H29 178°; C1-C2-C14-N15 -127°; hydrogen bond N18-H···N12 2.06 Å | 18.17 |